Calculated bond dissociation enthalpies (isolated molecules, 298.15 K, some bonds left out, from a machine-learned potential, ±0.5 kcal/mol):

C#CCC#CCC(F)(F)F

bond: radicals formed; bond dissociation enthalpy (kcal/mol)
C-C: [C]#C + [CH2]C#CCC(F)(F)F; 111.0
C-C: C#C[CH2] + [C]#CCC(F)(F)F; 111.7
C-C: [C]#CCC#C + [CH2]C(F)(F)F; 125.9
C-C: C#CCC#C[CH2] + F[C](F)F; 87.9
C-F: C#CCC#CC[C](F)F + fluorine atom ([F]); 127.7
C-H: [C]#CCC#CCC(F)(F)F + hydrogen atom ([H]); 133.7
C-H: C#C[CH]C#CCC(F)(F)F + hydrogen atom ([H]); 80.9
C-H: C#CCC#C[CH]C(F)(F)F + hydrogen atom ([H]); 91.7

N#Cc1ncco1

C-C: [C]#N + [c]1ncco1; 133.5
C-H: N#Cc1n[c]co1 + hydrogen atom ([H]); 120.0
C-H: N#Cc1nc[c]o1 + hydrogen atom ([H]); 122.1

CC(=O)NCS(=O)(=O)NCC(C)C

C-C: methyl radical ([CH3]) + CC(C)CNS(=O)(=O)CN[C]=O; 90.2
C-N: acetyl radical (C[C]=O) + CC(C)CNS(=O)(=O)C[NH]; 99.0
C-N: CC([NH])=O + [CH2]S(=O)(=O)NCC(C)C; 99.3
C-S: [CH2]NC(C)=O + CC(C)CN[S](=O)=O; 69.0
N-S: CC(=O)NC[S](=O)=O + CC(C)C[NH]; 75.8
C-N: CC(=O)NCS([NH])(=O)=O + [CH2]C(C)C; 91.8
C-C: [CH2]NS(=O)(=O)CNC(C)=O + isopropyl radical (C[CH]C); 84.9
C-C: C[CH]CNS(=O)(=O)CNC(C)=O + methyl radical ([CH3]); 89.3
C-H: [CH2]C(=O)NCS(=O)(=O)NCC(C)C + hydrogen atom ([H]); 98.4
N-H: CC(=O)[N]CS(=O)(=O)NCC(C)C + hydrogen atom ([H]); 110.7
C-H: CC(=O)N[CH]S(=O)(=O)NCC(C)C + hydrogen atom ([H]); 94.2
N-H: CC(=O)NCS(=O)(=O)[N]CC(C)C + hydrogen atom ([H]); 102.4
C-H: CC(=O)NCS(=O)(=O)N[CH]C(C)C + hydrogen atom ([H]); 95.7
C-H: C[C](C)CNS(=O)(=O)CNC(C)=O + hydrogen atom ([H]); 97.4
C-H: [CH2]C(C)CNS(=O)(=O)CNC(C)=O + hydrogen atom ([H]); 102.1

Cc1ccc(C(=C=O)CCl)cc1

C-C: methyl radical ([CH3]) + O=C=C(CCl)c1cc[c]cc1; 103.8
C-C: Cc1cc[c]cc1 + O=C=[C]CCl; 107.2
C-C: Cc1ccc([C]=C=O)cc1 + [CH2]Cl; 81.5
C-Cl: [CH2]C(=C=O)c1ccc(C)cc1 + chlorine atom ([Cl]); 73.5
C-H: [CH2]c1ccc(C(=C=O)CCl)cc1 + hydrogen atom ([H]); 88.6
C-H: Cc1[c]cc(C(=C=O)CCl)cc1 + hydrogen atom ([H]); 112.6
C-H: Cc1c[c]c(C(=C=O)CCl)cc1 + hydrogen atom ([H]); 112.4
C-H: Cc1ccc(C(=C=O)[CH]Cl)cc1 + hydrogen atom ([H]); 91.2

NCOC(=O)C(O)O

C-N: amino radical ([NH2]) + [CH2]OC(=O)C(O)O; 91.6
C-O: NC[O] + O=[C]C(O)O; 101.0
C-C: NCO[C]=O + O[CH]O; 89.5
C-O: NCOC(=O)[CH]O + hydroxyl radical ([OH]); 84.9
N-H: [NH]COC(=O)C(O)O + hydrogen atom ([H]); 104.0
C-H: N[CH]OC(=O)C(O)O + hydrogen atom ([H]); 97.4
C-H: NCOC(=O)[C](O)O + hydrogen atom ([H]); 84.5
O-H: NCOC(=O)C([O])O + hydrogen atom ([H]); 106.5

C=CC1CCC(=O)C(OC)C1

C-C: vinyl radical ([CH]=C) + COC1C[CH]CCC1=O; 100.1
C-O: C=CC1C[CH]C(=O)CC1 + methoxy radical (C[O]); 77.2
C-O: C=CC1CCC(=O)C([O])C1 + methyl radical ([CH3]); 82.3
C-H: [CH]=CC1CCC(=O)C(OC)C1 + hydrogen atom ([H]); 111.1
C-H: C=[C]C1CCC(=O)C(OC)C1 + hydrogen atom ([H]); 108.2
C-H: C=C[C]1CCC(=O)C(OC)C1 + hydrogen atom ([H]); 84.3
C-H: C=CC1[CH]CC(=O)C(OC)C1 + hydrogen atom ([H]); 99.3
C-H: C=CC1C[CH]C(=O)C(OC)C1 + hydrogen atom ([H]); 91.8
C-H: C=CC1CCC(=O)[C](OC)C1 + hydrogen atom ([H]); 82.7
C-H: [CH2]OC1CC(C=C)CCC1=O + hydrogen atom ([H]); 96.4
C-H: C=CC1[CH]C(OC)C(=O)CC1 + hydrogen atom ([H]); 100.4

O=[N+]([O-])OC=CCO

C-O: [O][N+](=O)[O-] + [CH]=CCO; 92.6
C-C: [CH]=CO[N+](=O)[O-] + [CH2]O; 100.7
C-O: [CH2]C=CO[N+](=O)[O-] + hydroxyl radical ([OH]); 78.0
C-H: O=[N+]([O-])O[C]=CCO + hydrogen atom ([H]); 111.1
C-H: O=[N+]([O-])OC=[C]CO + hydrogen atom ([H]); 112.7
C-H: O=[N+]([O-])OC=C[CH]O + hydrogen atom ([H]); 79.7
O-H: [O]CC=CO[N+](=O)[O-] + hydrogen atom ([H]); 105.8
N-O: O=[N+][O-] + [O]C=CCO; 14.5

NCCC=CC(=O)CN

C-N: amino radical ([NH2]) + [CH2]CC=CC(=O)CN; 86.6
C-C: [CH2]N + [CH2]C=CC(=O)CN; 65.6
C-C: [CH2]CN + [CH]=CC(=O)CN; 102.0
C-C: [CH]=CCCN + NC[C]=O; 96.5
C-C: NCCC=C[C]=O + [CH2]N; 76.7
C-N: [CH2]C(=O)C=CCCN + amino radical ([NH2]); 81.1
N-H: [NH]CCC=CC(=O)CN + hydrogen atom ([H]); 100.0
C-H: N[CH]CC=CC(=O)CN + hydrogen atom ([H]); 91.9
C-H: NC[CH]C=CC(=O)CN + hydrogen atom ([H]); 83.0
C-H: NCC[C]=CC(=O)CN + hydrogen atom ([H]); 107.9
C-H: NCCC=[C]C(=O)CN + hydrogen atom ([H]); 108.9
C-H: N[CH]C(=O)C=CCCN + hydrogen atom ([H]); 77.6
N-H: [NH]CC(=O)C=CCCN + hydrogen atom ([H]); 100.2